Calculated positions (Å) and forces (eV/Å, ±0.009), distorted molecules. Atoms in the order of the SMILES, hydrogens last

**O=C1C[C@@H]1c1cccs1**

Energy above the relaxed shape: 3.36 eV

atom  x (Å)  y (Å)  z (Å)  Fx (eV/Å)  Fy (eV/Å)  Fz (eV/Å)
O1    2.66   -0.41  1.25   8.19       -9.96      4.74
C2    2.04   0.36   0.82   -8.12      9.87       -3.48
C3    1.21   1.59   1.18   2.55       0.43       -0.27
C4    1.14   0.85   -0.20  -0.98      2.42       -3.36
C5    -0.13  0.12   -0.47  2.80       10.13      -1.19
C6    -0.40  -1.05  -0.29  4.99       -13.61     3.67
C7    -1.58  -1.55  -0.64  -4.35      -5.06      -0.26
C8    -2.40  -0.54  -1.04  -3.52      -4.49      -0.38
S9    -1.59  0.81   -1.01  1.01       6.09       -0.78
H10   0.50   1.45   1.95   -0.89      -0.14      0.21
H11   1.83   2.51   1.27   -0.77      -0.59      -0.40
H12   1.54   1.51   -1.15  -0.81      -1.74      2.52
H13   0.44   -1.88  0.10   -2.04      2.43       -0.95
H14   -1.88  -2.73  -0.58  0.73       3.38       -0.12
H15   -3.47  -0.73  -1.29  1.19       0.85       0.05

**C=CCCP(=O)(O)O**

Energy above the relaxed shape: 1.32 eV

atom  x (Å)  y (Å)  z (Å)  Fx (eV/Å)  Fy (eV/Å)  Fz (eV/Å)
C1    2.48   1.68   0.77   -0.29      -2.09      0.62
C2    1.96   0.78   -0.13  1.59       3.53       1.04
C3    0.91   -0.14  0.24   0.73       -2.45      0.64
C4    -0.31  0.14   -0.45  -4.07      -0.50      -2.78
P5    -1.70  -1.11  -0.31  -1.74      7.37       -0.30
O6    -1.48  -2.39  -0.80  1.22       -5.93      -1.27
O7    -2.98  -0.43  -1.22  1.60       -0.61      1.54
O8    -2.07  -0.86  1.22   -0.11      -0.49      -0.05
H9    2.14   1.44   1.84   0.93       0.99       -1.51
H10   3.34   2.35   0.53   -1.11      -0.45      0.31
H11   2.15   0.98   -1.17  0.15       -0.54      -0.21
H12   1.16   -1.13  -0.11  0.54       -0.50      0.15
H13   0.69   -0.23  1.27   0.44       0.22       1.12
H14   -0.79  1.05   -0.19  -0.27      1.09       0.39
H15   -0.12  0.20   -1.52  -0.19      0.04       -0.14
H16   -3.48  -1.11  -1.71  0.72       0.30       0.51
H17   -2.24  -1.67  1.71   -0.15      0.02       -0.06

**CN(C)/C=C/C=C/C(C)(C)C**

Energy above the relaxed shape: 0.66 eV

atom  x (Å)  y (Å)  z (Å)  Fx (eV/Å)  Fy (eV/Å)  Fz (eV/Å)
C1    -0.45  -4.24  -1.94  2.25       -1.31      3.75
N2    0.48   -3.15  -1.75  -1.09      2.52       0.29
C3    1.80   -3.46  -1.22  -1.39      -0.22      -1.24
C4    -0.15  -1.94  -1.23  2.53       -3.11      -1.20
C5    0.48   -1.02  -0.52  0.35       1.32       1.16
C6    -0.19  0.22   -0.12  -0.85      -1.90      -1.37
C7    0.32   1.14   0.64   0.31       2.34       1.66
C8    -0.33  2.46   1.10   1.50       -0.77      -0.50
C9    0.57   3.61   0.58   -2.70      1.25       -0.53
C10   -1.73  2.58   0.61   -1.10      0.54       -2.01
C11   -0.34  2.49   2.62   -0.05      0.42       0.32
H12   -1.35  -3.93  -2.32  -2.05      0.93       -1.21
H13   0.02   -4.98  -2.55  0.00       -0.46      -0.41
H14   -0.69  -4.70  -0.90  0.19       0.32       -1.60
H15   2.11   -4.36  -1.74  0.37       -0.16      0.02
H16   2.45   -2.64  -1.43  0.46       0.30       -0.08
H17   1.75   -3.64  -0.17  0.16       -0.25      1.23
H18   -1.12  -1.83  -1.57  -1.70      0.33       -0.45
H19   1.49   -1.15  -0.15  -0.03      -0.10      -0.14
H20   -1.21  0.30   -0.49  -0.10      0.21       -0.02
H21   1.31   1.03   1.04   0.45       -0.19      0.00
H22   0.08   4.59   0.91   0.89       -1.08      -0.18
H23   1.56   3.54   0.95   1.01       -0.02      0.43
H24   0.58   3.68   -0.52  0.09       -0.35      0.58
H25   -2.39  1.76   0.90   0.15       -0.01      0.29
H26   -1.77  2.60   -0.52  0.15       -0.02      0.98
H27   -2.18  3.53   0.93   0.02       -0.11      0.14
H28   0.67   2.43   3.02   0.00       -0.15      0.05
H29   -0.78  3.44   2.97   0.08       -0.32      -0.06
H30   -0.94  1.66   3.00   0.09       0.04       0.09

**CC[C@@H]1C[C@@H]1C1CCC1**

Energy above the relaxed shape: 0.25 eV

atom  x (Å)  y (Å)  z (Å)  Fx (eV/Å)  Fy (eV/Å)  Fz (eV/Å)
C1    -1.58  -0.31  2.28   0.13       -0.94      0.00
C2    -0.29  -1.08  1.93   0.25       0.36       1.35
C3    -0.32  -1.70  0.59   -0.32      -0.45      -0.12
C4    0.95   -2.04  -0.18  -0.68      -0.16      0.60
C5    0.05   -0.94  -0.62  -0.81      -0.66      -2.31
C6    0.50   0.47   -0.63  1.11       0.41       0.02
C7    1.28   1.03   -1.87  -0.85      -0.75      -0.41
C8    0.53   2.35   -1.65  0.84       0.76       -1.24
C9    -0.50  1.60   -0.85  0.00       0.27       0.70
H10   -2.43  -1.01  2.29   0.09       0.16       -0.23
H11   -1.53  0.07   3.29   0.13       0.31       0.09
H12   -1.78  0.48   1.57   -0.06      0.17       -0.06
H13   -0.10  -1.83  2.71   -0.22      -0.01      -0.26
H14   0.56   -0.41  2.03   0.04       0.20       -0.17
H15   -1.14  -2.39  0.49   -0.10      -0.16      -0.23
H16   1.83   -1.75  0.33   0.88       0.05       0.22
H17   0.96   -2.97  -0.73  0.14       0.05       -0.06
H18   -0.51  -1.23  -1.55  0.37       0.53       1.00
H19   1.12   0.69   0.24   -0.25      -0.03      0.02
H20   2.36   0.98   -1.89  0.20       0.10       0.06
H21   0.87   0.55   -2.77  0.22       -0.10      0.03
H22   1.15   2.99   -1.06  0.02       0.37       0.52
H23   0.25   2.93   -2.55  -0.07      -0.43      0.44
H24   -1.34  1.29   -1.44  -0.61      -0.31      -0.50
H25   -0.85  2.09   0.03   -0.43      0.26       0.52